Computed acidities (gas phase, 298.15 K, ±1.8 kJ/mol)

CC(CBr)CC=O:

ion formed,atom,deprotonation enthalpy (kJ/mol)
CC([CH-]C=O)CBr,C,1478.7

CC(CBr)CCO:

ion formed,atom,deprotonation enthalpy (kJ/mol)
CC(CBr)CC[O-],O,1535.6